Calculated conformers (isolated molecules, atoms numbered as in the SMILES, hydrogens last, ±0.4 kJ/mol)

COC(=O)[C@H](O)CC(=O)CC=O

conformer: shape | ΔE (kJ/mol)
1: C1-O2-C3-O4 4°; O2-C3-C5-O6 171°; C3-C5-O6-H17 8°; C3-C5-C7-C8 52°; C5-C7-C8-O9 -18°; hydrogen bond O6-H···O4 2.06 Å | 0.0
2: C1-O2-C3-O4 0°; O2-C3-C5-O6 -178°; C3-C5-O6-H17 2°; C3-C5-C7-C8 -177°; C5-C7-C8-O9 84°; hydrogen bond O6-H···O4 2.02 Å | 1.5
3: C1-O2-C3-O4 -2°; O2-C3-C5-O6 -60°; C3-C5-O6-H17 -80°; C3-C5-C7-C8 61°; C5-C7-C8-O9 45°; hydrogen bond O6-H···O9 1.96 Å | 3.5
4: C1-O2-C3-O4 0°; O2-C3-C5-O6 -175°; C3-C5-O6-H17 -5°; C3-C5-C7-C8 173°; C5-C7-C8-O9 -142°; hydrogen bond O6-H···O4 2.05 Å | 5.3
5: C1-O2-C3-O4 -1°; O2-C3-C5-O6 -45°; C3-C5-O6-H17 52°; C3-C5-C7-C8 -67°; C5-C7-C8-O9 -34° | 6.3

COc1ccc(/C=C/C=C/C(=O)O)cc1

1: C1-O2-C3-C4 0°; C5-C6-C7-C8 179°; C7-C8-C9-C10 180°; C9-C10-C11-O12 0°; C10-C11-O13-H25 180° | 0.0
2: C1-O2-C3-C4 -180°; C5-C6-C7-C8 178°; C7-C8-C9-C10 -180°; C9-C10-C11-O12 0°; C10-C11-O13-H25 -180° | 0.9